## Conformers of C(=C/[C@H]1C[C@@H]2CCCCC[C@@H]21)/c1ccccc1 (computed, isolated molecules, atoms numbered as in the SMILES, hydrogens last, ±0.1 kcal/mol)

conformer: shape | ΔE (kcal/mol)
1: C1-C2-C3-C4 148°; C2-C1-C12-C13 41° | 0.00
2: C1-C2-C3-C4 -150°; C2-C1-C12-C13 -33° | 0.69
3: C1-C2-C3-C4 114°; C2-C1-C12-C13 -41° | 1.33
4: C1-C2-C3-C4 138°; C2-C1-C12-C13 92° | 3.26